**Calculated deprotonation enthalpies (isolated molecules, 298.15 K, machine-learned potential, ±2 kJ/mol)**

C=CNC(C=C)C1CC1

ion formed: atom, deprotonation enthalpy (kJ/mol)
C=C[N-]C(C=C)C1CC1: N, 1529

C=CNC(C=C)C1CCC1

C=C[N-]C(C=C)C1CCC1: N, 1530